## Computed proton affinities of CC(=O)Oc1ccc2cc[nH]c2c1 (gas phase, 298.15 K, ±0.6 kcal/mol)

ion formed: atom | proton affinity (kcal/mol)
CC(=[OH+])Oc1ccc2cc[nH]c2c1: O | 206.3
CC(=O)[OH+]c1ccc2cc[nH]c2c1: O | 187.1